## Calculated vibrations (isolated molecules, harmonic)

### Cc1ncoc1C(=O)OCN(C)C, C8H12N2O3

Frequencies (harmonic, cm-1): 30, 41, 76, 92, 106, 152, 172, 227, 239, 253, 278, 282, 306, 396, 422, 465, 485, 608, 637, 672, 684, 784, 814, 847, 866, 876, 950, 989, 1056, 1072, 1078, 1091, 1116, 1126, 1165, 1175, 1193, 1262, 1288, 1319, 1357, 1378, 1381, 1416, 1434, 1448, 1470, 1487, 1490, 1498, 1501, 1510, 1514, 1531, 1545, 1663, 1764, 2979, 2993, 3054, 3085, 3088, 3105, 3120, 3128, 3141, 3170, 3176, 3281
Zero-point energy: 127.8 kcal/mol
Entropy at 298.15 K (vibrations below 60 cm^-1 counted as 60): 479.1 J/(mol K)
Rotational constants (GHz): 1.636, 0.456, 0.396

### Cc1ncoc1/C(C#N)=C\[C@]1(O)CCCc2sc(O)nc21, C14H13N3O3S

Frequencies (harmonic, cm-1): 35, 40, 58, 67, 82, 106, 113, 128, 140, 159, 200, 227, 249, 263, 282, 304, 324, 349, 377, 381, 393, 406, 412, 429, 470, 472, 491, 545, 567, 589, 604, 621, 654, 683, 690, 703, 727, 736, 751, 848, 850, 880, 901, 920, 932, 951, 981, 1006, 1038, 1064, 1070, 1100, 1112, 1126, 1152, 1157, 1171, 1189, 1203, 1232, 1246, 1291, 1306, 1315, 1330, 1372, 1378, 1386, 1399, 1410, 1419, 1439, 1480, 1483, 1488, 1497, 1497, 1550, 1578, 1624, 1634, 1701, 2272, 3026, 3046, 3053, 3061, 3084, 3103, 3116, 3117, 3138, 3178, 3277, 3784, 3798
Zero-point energy: 160.9 kcal/mol
Entropy at 298.15 K (vibrations below 60 cm^-1 counted as 60): 587.8 J/(mol K)
Rotational constants (GHz): 0.378, 0.313, 0.257

### Cc1ncoc1[C@H](C)C[N+](=O)[O-], C7H10N2O3

Frequencies (harmonic, cm-1): 32, 41, 59, 120, 131, 170, 192, 232, 252, 266, 350, 413, 480, 502, 602, 646, 661, 706, 709, 754, 855, 916, 944, 951, 962, 979, 1042, 1070, 1081, 1129, 1150, 1165, 1234, 1257, 1294, 1309, 1358, 1372, 1398, 1414, 1419, 1435, 1481, 1483, 1499, 1503, 1513, 1562, 1614, 1696, 3046, 3052, 3090, 3094, 3122, 3126, 3135, 3142, 3168, 3280
Zero-point energy: 109.6 kcal/mol
Entropy at 298.15 K (vibrations below 60 cm^-1 counted as 60): 452.1 J/(mol K)
Rotational constants (GHz): 1.226, 0.792, 0.679

### Cc1ncsc1/C=C(\C#N)c1cccc2cnnc(C(C)C)c12, C18H16N4S

Frequencies (harmonic, cm-1): 21, 32, 36, 52, 64, 76, 90, 125, 134, 137, 150, 182, 199, 224, 226, 242, 260, 278, 286, 323, 338, 369, 394, 418, 440, 455, 494, 505, 511, 546, 553, 562, 619, 629, 657, 661, 675, 700, 708, 743, 792, 796, 818, 825, 840, 864, 885, 918, 927, 932, 937, 947, 965, 978, 1000, 1005, 1032, 1050, 1056, 1090, 1116, 1140, 1157, 1196, 1206, 1236, 1241, 1279, 1295, 1322, 1339, 1347, 1354, 1372, 1378, 1388, 1396, 1415, 1417, 1430, 1450, 1473, 1480, 1486, 1490, 1499, 1500, 1506, 1521, 1547, 1591, 1619, 1638, 1650, 2258, 3036, 3040, 3052, 3110, 3113, 3114, 3121, 3129, 3139, 3149, 3167, 3178, 3181, 3188, 3209, 3226
Zero-point energy: 189.6 kcal/mol
Entropy at 298.15 K (vibrations below 60 cm^-1 counted as 60): 630.3 J/(mol K)
Rotational constants (GHz): 0.395, 0.175, 0.150

### Cc1ncsc1C[C@H]1CNCSC1, C9H14N2S2

Frequencies (harmonic, cm-1): 18, 44, 62, 96, 141, 168, 193, 228, 291, 303, 337, 364, 380, 411, 436, 511, 551, 585, 651, 680, 686, 716, 762, 780, 813, 846, 856, 870, 884, 924, 957, 999, 1030, 1061, 1076, 1101, 1136, 1146, 1177, 1178, 1216, 1267, 1271, 1289, 1299, 1311, 1347, 1348, 1363, 1390, 1397, 1420, 1467, 1468, 1471, 1482, 1485, 1491, 1498, 1504, 1599, 3010, 3014, 3027, 3034, 3049, 3050, 3075, 3082, 3099, 3117, 3126, 3142, 3228, 3522
Zero-point energy: 140.7 kcal/mol
Entropy at 298.15 K (vibrations below 60 cm^-1 counted as 60): 476.5 J/(mol K)
Rotational constants (GHz): 1.215, 0.332, 0.320

### Cc1ncsc1Cn1nc(F)nc1C(N)=O, C8H8FN5OS

Frequencies (harmonic, cm-1): 25, 43, 44, 80, 85, 152, 159, 166, 209, 216, 303, 320, 354, 376, 393, 402, 436, 513, 557, 597, 603, 645, 662, 665, 680, 708, 739, 754, 799, 823, 833, 848, 901, 987, 1054, 1063, 1088, 1106, 1148, 1193, 1255, 1275, 1337, 1355, 1364, 1401, 1419, 1422, 1458, 1469, 1482, 1497, 1515, 1549, 1581, 1596, 1623, 1762, 3053, 3110, 3121, 3151, 3174, 3225, 3592, 3738
Zero-point energy: 107.6 kcal/mol
Entropy at 298.15 K (vibrations below 60 cm^-1 counted as 60): 508.3 J/(mol K)
Rotational constants (GHz): 0.685, 0.389, 0.276